Bond lengths and angles (calculated, isolated molecules, atoms numbered as in the SMILES, hydrogens last)

OC/C=C/C=C\C=C\Br:

{"bond": "O1-C2", "length_angstrom": 1.423}
{"bond": "C2-C3", "length_angstrom": 1.493}
{"bond": "C3=C4", "length_angstrom": 1.342}
{"bond": "C4-C5", "length_angstrom": 1.449}
{"bond": "C5=C6", "length_angstrom": 1.350}
{"bond": "C6-C7", "length_angstrom": 1.449}
{"bond": "C7=C8", "length_angstrom": 1.337}
{"bond": "C8-Br9", "length_angstrom": 1.877}

{"angle": "O1-C2-C3", "value_degrees": 111.9}
{"angle": "C2-C3-C4", "value_degrees": 123.5}
{"angle": "C3-C4-C5", "value_degrees": 123.1}
{"angle": "C4-C5-C6", "value_degrees": 126.2}
{"angle": "C5-C6-C7", "value_degrees": 125.7}
{"angle": "C6-C7-C8", "value_degrees": 121.4}
{"angle": "C7-C8-Br9", "value_degrees": 122.7}

OC/C=C/C=C/C=C/C(F)F:

{"bond": "O1-C2", "length_angstrom": 1.423}
{"bond": "C2-C3", "length_angstrom": 1.492}
{"bond": "C3=C4", "length_angstrom": 1.341}
{"bond": "C4-C5", "length_angstrom": 1.447}
{"bond": "C5=C6", "length_angstrom": 1.347}
{"bond": "C6-C7", "length_angstrom": 1.446}
{"bond": "C7=C8", "length_angstrom": 1.338}
{"bond": "C8-C9", "length_angstrom": 1.488}
{"bond": "C9-F10", "length_angstrom": 1.364}
{"bond": "C9-F11", "length_angstrom": 1.356}

{"angle": "O1-C2-C3", "value_degrees": 111.8}
{"angle": "C2-C3-C4", "value_degrees": 123.5}
{"angle": "C3-C4-C5", "value_degrees": 123.8}
{"angle": "C4-C5-C6", "value_degrees": 123.6}
{"angle": "C5-C6-C7", "value_degrees": 123.0}
{"angle": "C6-C7-C8", "value_degrees": 123.5}
{"angle": "C7-C8-C9", "value_degrees": 123.5}
{"angle": "C8-C9-F10", "value_degrees": 109.8}
{"angle": "C8-C9-F11", "value_degrees": 111.5}
{"angle": "F10-C9-F11", "value_degrees": 107.2}

OC/C=C/C=C\C=C\C(F)F:

{"bond": "O1-C2", "length_angstrom": 1.422}
{"bond": "C2-C3", "length_angstrom": 1.493}
{"bond": "C3=C4", "length_angstrom": 1.341}
{"bond": "C4-C5", "length_angstrom": 1.450}
{"bond": "C5=C6", "length_angstrom": 1.349}
{"bond": "C6-C7", "length_angstrom": 1.449}
{"bond": "C7=C8", "length_angstrom": 1.339}
{"bond": "C8-C9", "length_angstrom": 1.483}
{"bond": "C9-F10", "length_angstrom": 1.363}
{"bond": "C9-F11", "length_angstrom": 1.362}

{"angle": "O1-C2-C3", "value_degrees": 111.9}
{"angle": "C2-C3-C4", "value_degrees": 123.6}
{"angle": "C3-C4-C5", "value_degrees": 122.9}
{"angle": "C4-C5-C6", "value_degrees": 126.4}
{"angle": "C5-C6-C7", "value_degrees": 125.8}
{"angle": "C6-C7-C8", "value_degrees": 123.1}
{"angle": "C7-C8-C9", "value_degrees": 121.9}
{"angle": "C8-C9-F10", "value_degrees": 110.4}
{"angle": "C8-C9-F11", "value_degrees": 110.4}
{"angle": "F10-C9-F11", "value_degrees": 106.2}

OC/C=C/C=C\C=C\C1CCC1:

{"bond": "O1-C2", "length_angstrom": 1.424}
{"bond": "C2-C3", "length_angstrom": 1.492}
{"bond": "C3=C4", "length_angstrom": 1.342}
{"bond": "C4-C5", "length_angstrom": 1.450}
{"bond": "C5=C6", "length_angstrom": 1.350}
{"bond": "C6-C7", "length_angstrom": 1.449}
{"bond": "C7=C8", "length_angstrom": 1.343}
{"bond": "C8-C9", "length_angstrom": 1.482}
{"bond": "C9-C10", "length_angstrom": 1.552}
{"bond": "C10-C11", "length_angstrom": 1.543}
{"bond": "C11-C12", "length_angstrom": 1.543}
{"bond": "C12-C9", "length_angstrom": 1.552}

{"angle": "O1-C2-C3", "value_degrees": 112.0}
{"angle": "C2-C3-C4", "value_degrees": 123.4}
{"angle": "C3-C4-C5", "value_degrees": 123.4}
{"angle": "C4-C5-C6", "value_degrees": 126.0}
{"angle": "C5-C6-C7", "value_degrees": 126.4}
{"angle": "C6-C7-C8", "value_degrees": 123.0}
{"angle": "C7-C8-C9", "value_degrees": 124.9}
{"angle": "C8-C9-C10", "value_degrees": 118.6}
{"angle": "C8-C9-C12", "value_degrees": 119.0}
{"angle": "C10-C9-C12", "value_degrees": 87.3}
{"angle": "C9-C10-C11", "value_degrees": 88.5}
{"angle": "C10-C11-C12", "value_degrees": 87.9}
{"angle": "C11-C12-C9", "value_degrees": 88.5}